Calculated enthalpies of isomers of C11H10FNO (gas phase, 298.15 K, ±1 kJ/mol)

| isomer | ΔH relative to the lowest isomer listed (kJ/mol) |
| --- | --- |
| NC(=O)/C=C/C=C\c1ccc(F)cc1 | 11 |
| NC(=O)/C=C\C=C/c1ccc(F)cc1 | 18 |
| NC(=O)/C=C/C=C/c1ccc(F)cc1 | 0 |
| NC(=O)/C=C\C=C\c1ccc(F)cc1 | 4 |